Bond strengths (calculated, gas phase, 298.15 K, from a machine-learned potential, ±0.5 kcal/mol)

C#CC(O)C(=O)CO

bond,radicals formed,bond dissociation enthalpy (kcal/mol)
C-C,C#C[CH]O + O=[C]CO,69.5
C-H,C#C[C](O)C(=O)CO + [H],71.8
C-O,C#C[CH]C(=O)CO + [OH],76.3
C-H,C#CC(O)C(=O)[CH]O + [H],80.2
C-C,C#CC(O)[C]=O + [CH2]O,84.6
C-O,C#CC(O)C([CH2])=O + [OH],88.0
C-C,[C]#C + O=C([CH]O)CO,102.3
O-H,C#CC(O)C(=O)C[O] + [H],107.9
O-H,C#CC([O])C(=O)CO + [H],108.9
C-H,[C]#CC(O)C(=O)CO + [H],133.6

C1OCC2CNCC2S1

bond,radicals formed,bond dissociation enthalpy (kcal/mol)
C-H,[CH]1NCC2COCSC12 + [H],90.0
C-H,C1OCC2CNC[C]2S1 + [H],90.7
C-H,[CH]1OCC2CNCC2S1 + [H],90.9
N-H,C1OCC2C[N]CC2S1 + [H],90.9
C-H,[CH]1NCC2SCOCC12 + [H],91.0
C-H,[CH]1OCSC2CNCC12 + [H],95.7
C-H,C1OC[C]2CNCC2S1 + [H],96.8

C=COCC=CS

bond,radicals formed,bond dissociation enthalpy (kcal/mol)
C-O,C=C[O] + [CH2]C=CS,47.9
S-H,C=COCC=C[S] + [H],80.2
C-H,C=CO[CH]C=CS + [H],81.1
C-S,[CH]=CCOC=C + [SH],87.1
C-C,[CH2]OC=C + [CH]=CS,99.2
C-O,[CH]=C + [O]CC=CS,101.3
C-H,C=COCC=[C]S + [H],105.0
C-H,C=COC[C]=CS + [H],109.9
C-H,C=[C]OCC=CS + [H],110.7
C-H,[CH]=COCC=CS + [H],112.8